**Interaction energies, computed (gas phase, molecules kept rigid in the shapes that they have in contact, zero with the same shapes far apart, ±0.1 kcal/mol)**

NCCC1CC1 and Fc1ccccc1 (fluorobenzene), N···C:

distance (Å): interaction energy (kcal/mol)
2.95: -2.2
3.15: -3.8
3.35: -4.2
3.55: -4.0
3.75: -3.5
4.05: -2.8
4.35: -2.1
4.85: -1.3
5.35: -0.8
6.35: -0.4
7.35: -0.2
9.35: -0.1

N[C@@H](Br)CCS and COC (dimethyl ether), Br···C:

3.61: -3.8
3.81: -6.3
4.01: -6.9
4.21: -6.6
4.41: -5.8
4.71: -4.6
5.01: -3.4
5.51: -2.1
6.01: -1.4
7.01: -0.6
8.01: -0.3
10.01: -0.1

C=C(Br)C1CC1 and Clc1ccccc1 (chlorobenzene), Br···Cl:

3.87: -2.9
4.07: -3.9
4.27: -4.1
4.47: -4.0
4.67: -3.6
4.97: -2.9
5.27: -2.3
5.77: -1.4
6.27: -0.9
7.27: -0.4
8.27: -0.2
10.27: -0.1

CSCCBr and c1cnc[nH]1, Br···N:

3.11: -4.4
3.31: -6.4
3.51: -6.9
3.71: -6.6
3.91: -6.0
4.21: -4.9
4.51: -3.9
5.01: -2.5
5.51: -1.6
6.51: -0.7
7.51: -0.3
9.51: -0.1

CC(=O)CO[SiH3] and N#Cc1ccccc1 (benzonitrile), Si···C:

3.37: -3.4
3.57: -4.9
3.77: -5.3
3.97: -5.1
4.17: -4.7
4.47: -3.9
4.77: -3.2
5.27: -2.3
5.77: -1.6
6.77: -0.8
7.77: -0.4
9.77: -0.1

CS/C=N/CS and FC(F)F (fluoroform), N···H:

1.86: -2.2
2.06: -4.6
2.26: -5.1
2.46: -4.8
2.66: -4.2
2.96: -3.1
3.26: -2.3
3.76: -1.3
4.26: -0.7
5.26: -0.2
6.26: 0.0
8.26: 0.0